## Calculated enthalpies of isomers of C10H8F4 (gas phase, 298.15 K, ±0.2 kcal/mol)

isomer	ΔH relative to the lowest isomer listed (kcal/mol)
Fc1cccc(/C=C/CC(F)(F)F)c1	0.0
Fc1cccc(/C=C\CC(F)(F)F)c1	1.7